## Conformers of FC(F)(F)O/C=C\c1nnoc1Br, calculated (isolated molecules, atoms numbered as in the SMILES, hydrogens last, machine-learned potential, ±0.4 kJ/mol)

{"conformer": "1", "shape": "F1-C2-O5-C6 -180°; C2-O5-C6-C7 -180°; C6-C7-C8-N9 0°", "energy_above_the_lowest_kj_per_mol": 0.00}
{"conformer": "2", "shape": "F1-C2-O5-C6 60°; C2-O5-C6-C7 171°; C6-C7-C8-N9 141°", "energy_above_the_lowest_kj_per_mol": 0.99}